**Bond strengths (calculated, gas phase, 298.15 K, machine-learned potential, ±0.5 kcal/mol)**

O=CCC(O)c1ccccc1:

bond	radicals formed	bond dissociation enthalpy (kcal/mol)
C-H	O=CCC(O)c1cc[c]cc1 + [H] (hydrogen atom)	112.9
C-H	O=CCC(O)c1c[c]ccc1 + [H] (hydrogen atom)	112.7
C-H	O=CCC(O)c1[c]cccc1 + [H] (hydrogen atom)	112.1
O-H	[O]C(CC=O)c1ccccc1 + [H] (hydrogen atom)	108.6
C-C	O=CC[CH]O + [c]1ccccc1 (phenyl radical)	98.9
C-H	O=C[CH]C(O)c1ccccc1 + [H] (hydrogen atom)	93.4
C-H	O=[C]CC(O)c1ccccc1 + [H] (hydrogen atom)	89.9
C-C	[CH]=O (formyl radical) + [CH2]C(O)c1ccccc1	86.5
C-O	O=CC[CH]c1ccccc1 + [OH] (hydroxyl radical)	85.4
C-H	O=CC[C](O)c1ccccc1 + [H] (hydrogen atom)	85.2
C-C	[CH2]C=O + O[CH]c1ccccc1	69.9

O=CCC(O)c1cccs1:

bond	radicals formed	bond dissociation enthalpy (kcal/mol)
C-H	O=CCC(O)c1cc[c]s1 + [H] (hydrogen atom)	117.5
C-H	O=CCC(O)c1c[c]cs1 + [H] (hydrogen atom)	115.5
C-H	O=CCC(O)c1[c]ccs1 + [H] (hydrogen atom)	115.3
O-H	[O]C(CC=O)c1cccs1 + [H] (hydrogen atom)	108.4
C-C	O=CC[CH]O + [c]1cccs1	103.4
C-H	O=C[CH]C(O)c1cccs1 + [H] (hydrogen atom)	93.5
C-H	O=[C]CC(O)c1cccs1 + [H] (hydrogen atom)	90.4
C-C	[CH]=O (formyl radical) + [CH2]C(O)c1cccs1	86.2
C-H	O=CC[C](O)c1cccs1 + [H] (hydrogen atom)	82.4
C-O	O=CC[CH]c1cccs1 + [OH] (hydroxyl radical)	81.2
C-C	[CH2]C=O + O[CH]c1cccs1	68.4

O=CCC(O)c1ccncc1:

bond	radicals formed	bond dissociation enthalpy (kcal/mol)
C-H	O=CCC(O)c1[c]cncc1 + [H] (hydrogen atom)	112.5
O-H	[O]C(CC=O)c1ccncc1 + [H] (hydrogen atom)	109.0
C-H	O=CCC(O)c1c[c]ncc1 + [H] (hydrogen atom)	107.4
C-C	O=CC[CH]O + [c]1ccncc1	98.6
C-H	O=C[CH]C(O)c1ccncc1 + [H] (hydrogen atom)	93.6
C-H	O=[C]CC(O)c1ccncc1 + [H] (hydrogen atom)	90.2
C-C	[CH]=O (formyl radical) + [CH2]C(O)c1ccncc1	86.5
C-O	O=CC[CH]c1ccncc1 + [OH] (hydroxyl radical)	85.7
C-H	O=CC[C](O)c1ccncc1 + [H] (hydrogen atom)	83.0
C-C	[CH2]C=O + O[CH]c1ccncc1	69.5